Enthalpies of isomers (computed, isolated molecules, 298.15 K)

**C5H7F3N4O3S (±0.011 eV)**

isomer: enthalpy above the lowest of these (eV)
CS(=O)(=O)[C@@H](c1nn[nH]n1)[C@@H](O)C(F)(F)F: 0.079
CS(=O)(=O)[C@@H](c1nn[nH]n1)[C@H](O)C(F)(F)F: 0.000

**C6H7NO2 (±0.008 eV)**

OC/N=C\c1ccco1: 0.062
OC/N=C/c1ccco1: 0.000

**C8H11F3 (±0.009 eV)**

C=C[C@@H]1CC[C@@H](C(F)(F)F)C1: 0.001
C=C[C@@H]1CC[C@H](C(F)(F)F)C1: 0.000

**C8H16N2O2 (±0.02 eV)**

CC(C)(C)[C@@H]1CCN([N+](=O)[O-])C1: 2.790
CC(C)(C)N1CC[C@@H]([N+](=O)[O-])C1: 2.586
CC(=O)ON1CC[C@@H](N(C)C)C1: 1.655
COC(=O)[C@@H]1CCN(N(C)C)C1: 1.238
C=CC[C@@H](N)C(=O)NCCCO: 0.014
COC(=O)N1CC[C@@H](N(C)C)C1: 0.000

**C3H6F3O2PS (±0.02 eV)**

C[S@@](=O)[P@@H]COC(F)(F)F: 0.537
CS(=O)(=O)C[P@@H]C(F)(F)F: 0.318
C[S@@](=O)C[P@H]OC(F)(F)F: 0.000

**C10H14 (±0.009 eV)**

CC#C[C@@H]1C=CCC[C@@H]1C: 0.020
CC#C[C@@H]1C=CCC[C@H]1C: 0.000

**C14H20F6NPS (±0.014 eV)**

C[P@@](CNC(C)(C)C)[C@@H]1CS[C@H](C(F)(F)F)[C@@H]1C#CC(F)(F)F: 0.159
C[P@@](CNC(C)(C)C)[C@@H]1CS[C@@H](C(F)(F)F)[C@H]1C#CC(F)(F)F: 0.097
C[P@@](CNC(C)(C)C)[C@@H]1CS[C@@H](C(F)(F)F)[C@@H]1C#CC(F)(F)F: 0.044
C[P@@](CNC(C)(C)C)[C@H]1CS[C@@H](C(F)(F)F)[C@@H]1C#CC(F)(F)F: 0.000

**C9H15NO3 (±0.01 eV)**

CC(=O)O/C=N\C(=O)CC(C)(C)C: 0.008
CC(=O)O/C=N/C(=O)CC(C)(C)C: 0.000